## Vibrations of CN(C)C[C@](N)(O)[S@](C)=O, C5H14N2O2S, computed (isolated molecules, harmonic)

Vibrational wavenumbers, cm⁻¹: 48, 76, 113, 129, 221, 237, 245, 251, 272, 285, 313, 340, 359, 377, 412, 426, 457, 512, 548, 637, 703, 751, 833, 872, 919, 949, 966, 995, 1056, 1070, 1076, 1100, 1127, 1170, 1216, 1246, 1297, 1310, 1322, 1357, 1413, 1441, 1446, 1465, 1470, 1472, 1491, 1496, 1506, 1513, 1523, 1646, 2954, 2958, 2974, 3050, 3081, 3082, 3092, 3128, 3157, 3162, 3168, 3481, 3544, 3596
Zero-point energy: 128.5 kcal/mol
Entropy at 298.15 K (vibrations below 60 cm^-1 counted as 60): 449.1 J/(mol K)
Rotational constants (GHz): 2.220, 0.660, 0.649